Calculated geometry (gas phase, Å, at the energy minimum)

21
C6H13NO
C -1.4435 -2.4647 -0.9597
C -1.1645 -0.9948 -0.7410
H 0.4512 -1.5080 0.3666
H -2.5180 -2.6191 -0.9364
C 1.7009 0.4126 1.1563
C 0.4516 0.6164 0.3098
C 0.8156 1.3384 -0.9847
H -0.0626 1.4560 -1.6139
H -0.1802 2.3994 1.3393
H 2.1375 1.3770 1.4095
N -0.0675 -0.7248 0.0123
H 1.4614 -0.1070 2.0852
O -1.8704 -0.1302 -1.2332
H -1.4911 1.5398 0.5132
H 1.2202 2.3244 -0.7557
H 1.5706 0.7750 -1.5333
H -0.8282 0.9049 2.0285
C -0.5832 1.4158 1.0972
H -0.9645 -3.1053 -0.2219
H -1.0843 -2.7404 -1.9501
H 2.4490 -0.1655 0.6118
SMILES: CC(=O)NC(C)(C)C

24
C7H13NO3
H 2.0247 -1.7796 -0.6905
H 2.6108 0.8582 0.7708
O -1.4640 -1.8131 -0.3740
N -0.0635 -0.1344 -1.0001
H 0.7519 -0.0140 2.3101
H -1.4844 2.5042 2.7626
C 1.4870 -1.5749 0.2347
H -2.4976 -1.3800 -2.7198
H -0.0747 0.7440 -1.4892
C 0.8371 -0.1956 0.1541
C 0.0758 0.0656 1.4585
H 2.4834 0.6164 -0.9726
H -0.6867 -0.7053 1.5861
H 2.1992 -1.5974 1.0599
C -2.1088 -0.4814 -2.2500
C 1.9196 0.8539 -0.0709
H -1.6151 0.1395 -2.9940
O -0.8419 2.1537 0.6271
H 1.4925 1.8503 -0.1733
O -1.0214 1.6574 2.7978
H -2.9479 0.0717 -1.8301
C -1.1929 -0.8846 -1.1196
C -0.6228 1.3933 1.5371
H 0.7396 -2.3480 0.3854
SMILES: CC(=O)NC(C)(C)CC(=O)O

24
C7H12F3NO
H 2.0418 0.7355 -2.5627
C -0.4834 0.3662 0.5122
C -0.6847 -1.1364 0.7777
F -0.8001 -1.7445 -1.5189
H 0.1860 2.0671 1.6483
H -2.0766 0.6920 -0.9387
H -1.3010 -1.2664 1.6671
C -1.3437 -1.9437 -0.3085
C 1.8023 0.1239 -0.4815
C 2.6308 0.3967 -1.7135
H -1.5834 2.1301 -0.0294
H -0.8159 0.9337 2.5651
H 0.8731 0.5317 2.1962
H 0.2882 -1.5839 0.9723
O 2.2696 -0.4468 0.4909
F -1.2438 -3.2526 -0.0465
H 3.3696 1.1576 -1.4692
H 0.1875 0.8962 -1.4222
H 3.1625 -0.5132 -1.9777
F -2.6545 -1.6763 -0.4290
N 0.5236 0.5835 -0.5292
C -1.7565 1.0563 0.0364
C -0.0250 1.0124 1.8192
H -2.5664 0.8808 0.7416
SMILES: CC(=O)NC(C)(C)CC(F)(F)F

34
C13H19NO
C 1.4868 -1.1544 -1.4717
C -0.9881 -0.2677 1.6266
H 2.3254 -0.4928 -1.6513
C -0.6502 -2.8659 -1.0441
H -1.7579 1.1506 -0.6246
H -0.3411 2.8795 2.3330
C 1.7204 -2.4873 -1.1414
C -0.0645 0.7886 -1.9217
C 0.6511 -3.3473 -0.9243
C -0.7854 1.5953 -0.8366
H -0.9749 2.5959 -1.2335
H 2.7354 -2.8520 -1.0622
C -0.8181 2.7814 1.3580
H -1.8461 2.4602 1.5023
C -0.0528 1.7723 0.5039
H 1.3661 3.1809 -0.3039
C 0.1889 -0.6577 -1.5815
C 1.3718 2.2729 0.2980
O -2.1555 0.0673 1.4990
C -0.8775 -1.5347 -1.3689
H 1.8327 2.5006 1.2592
H -1.3033 -2.3376 1.9659
H 0.9575 0.0510 1.2142
H 0.8820 1.2653 -2.1812
H -1.8930 -1.1675 -1.4428
H 0.4102 -1.8841 2.0581
H -1.4891 -3.5286 -0.8821
H -0.6832 0.8303 -2.8211
C -0.6062 -1.5704 2.2894
N 0.0598 0.5018 1.2314
H 0.8275 -4.3831 -0.6710
H -0.7044 -1.4508 3.3676
H 1.9882 1.5319 -0.2118
H -0.8124 3.7559 0.8691
SMILES: CC(=O)NC(C)(C)CCc1ccccc1

21
C6H12FNO
C 1.0019 -1.6230 -0.1623
H 0.0770 2.3925 -2.8792
C -0.2991 2.3415 -1.8616
H 0.6907 -1.2555 2.5325
H 1.7294 0.0230 1.8965
C 0.1512 -0.5827 0.5594
H 0.0976 0.4048 2.4859
H -1.3040 -2.0395 1.1870
H 1.0098 -2.5530 0.4065
H 0.6194 -1.8148 -1.1606
C -1.2796 -1.0933 0.6460
F -2.0660 -0.1865 1.3471
H 0.2837 3.0014 -1.2228
H -1.7056 -1.2113 -0.3467
H -1.3345 2.6777 -1.8680
C -0.2700 0.9009 -1.4109
C 0.7007 -0.3316 1.9567
H 2.0259 -1.2616 -0.2430
H 0.3218 1.5176 0.4219
O -0.6367 -0.0062 -2.1394
N 0.1863 0.6999 -0.1450
SMILES: CC(=O)NC(C)(C)CF

22
C7H12N2O
C 1.6225 -1.0963 -0.8613
H -0.8673 -1.5365 0.0823
O -1.8582 0.9714 1.3083
C -0.8184 -1.2408 -0.9630
H -0.5631 1.4515 -0.5989
H 0.3941 0.0515 3.5114
H 1.2075 1.5532 -0.6314
H -0.4196 0.6078 -2.9630
H -0.7776 -2.1390 -1.5767
H -1.7227 -0.6834 -1.2013
N 2.5864 -1.6437 -0.5289
N 0.3678 0.6668 1.0464
H 1.2290 0.3978 1.4870
C -0.7715 0.7112 1.7931
C 0.4713 0.0360 -2.7058
C 0.3591 0.9194 -0.3721
H -0.7554 1.3672 3.8086
H 1.3500 0.6453 -2.9115
H 0.5084 -0.8484 -3.3384
H -1.3522 -0.2705 3.5810
C 0.4022 -0.3592 -1.2304
C -0.5921 0.4386 3.2650
SMILES: CC(=O)NCC(C)(C)C#N